Computed reaction enthalpies from bond strengths (isolated molecules, 298.15 K, bond dissociation enthalpies in kcal/mol, machine-learned potential, ±0.5 kcal/mol):

COC(=O)C(O)C(N)=O + C (methane) -> COC(=O)C(O)C(C)=O + N (ammonia)
Broken: C-N in COC(=O)C(O)C(N)=O 102.8, C-H in C (methane) 104.7
Formed: C-C in COC(=O)C(O)C(C)=O 86.7, N-H in N (ammonia) 107.2
ΔH = 207.5 - 193.9 = 13.6 kcal/mol